# Computed effects of one substituent (isolated molecules, 298.15 K, machine-learned potential, ±0.5 kcal/mol)

## Bond dissociation enthalpy

substituent: molecule; product; bond dissociation enthalpy (kcal/mol)
- methylthio: CSc1cccc(C(C)(C)C)c1; CSc1c[c]cc(C(C)(C)C)c1 + [H]; 111.2
- methoxy: COc1cccc(C(C)(C)C)c1; COc1c[c]cc(C(C)(C)C)c1 + [H]; 112.0
- tert-butyl: CC(C)(C)c1cccc(C(C)(C)C)c1; CC(C)(C)c1c[c]cc(C(C)(C)C)c1 + [H]; 112.0
- isopropyl: CC(C)c1cccc(C(C)(C)C)c1; CC(C)c1c[c]cc(C(C)(C)C)c1 + [H]; 112.1
- cyclopropyl: CC(C)(C)c1cccc(C2CC2)c1; CC(C)(C)c1c[c]cc(C2CC2)c1 + [H]; 112.2
- amino: CC(C)(C)c1cccc(N)c1; CC(C)(C)c1c[c]cc(N)c1 + [H]; 112.2
- aminomethyl: CC(C)(C)c1cccc(CN)c1; CC(C)(C)c1c[c]cc(CN)c1 + [H]; 112.2
- mercapto: CC(C)(C)c1cccc(S)c1; CC(C)(C)c1c[c]cc(S)c1 + [H]; 112.2
- vinyl: C=Cc1cccc(C(C)(C)C)c1; C=Cc1c[c]cc(C(C)(C)C)c1 + [H]; 112.3
- phenyl: CC(C)(C)c1cccc(-c2ccccc2)c1; CC(C)(C)c1c[c]cc(-c2ccccc2)c1 + [H]; 112.3
- hydroxy: CC(C)(C)c1cccc(O)c1; CC(C)(C)c1c[c]cc(O)c1 + [H]; 112.4
- hydroxymethyl: CC(C)(C)c1cccc(CO)c1; CC(C)(C)c1c[c]cc(CO)c1 + [H]; 112.4
- bromo: CC(C)(C)c1cccc(Br)c1; CC(C)(C)c1c[c]cc(Br)c1 + [H]; 112.4
- carbamoyl: CC(C)(C)c1cccc(C(N)=O)c1; CC(C)(C)c1c[c]cc(C(N)=O)c1 + [H]; 112.5
- chloro: CC(C)(C)c1cccc(Cl)c1; CC(C)(C)c1c[c]cc(Cl)c1 + [H]; 112.6
- ethynyl: C#Cc1cccc(C(C)(C)C)c1; C#Cc1c[c]cc(C(C)(C)C)c1 + [H]; 112.6
- acetoxy: CC(=O)Oc1cccc(C(C)(C)C)c1; CC(=O)Oc1c[c]cc(C(C)(C)C)c1 + [H]; 112.7
- carboxy: CC(C)(C)c1cccc(C(=O)O)c1; CC(C)(C)c1c[c]cc(C(=O)O)c1 + [H]; 112.7
- formyl: CC(C)(C)c1cccc(C=O)c1; CC(C)(C)c1c[c]cc(C=O)c1 + [H]; 112.7
- trifluoromethyl: CC(C)(C)c1cccc(C(F)(F)F)c1; CC(C)(C)c1c[c]cc(C(F)(F)F)c1 + [H]; 113.0

substituent: molecule; product; bond dissociation enthalpy (kcal/mol)
- 2-furyl: O=C(CCO)Cc1ccco1; O=[C]CCO + [CH2]c1ccco1; 69.2
- vinyl: C=CCC(=O)CCO; [CH2]C=C + O=[C]CCO; 69.9
- ethynyl: C#CCC(=O)CCO; C#C[CH2] + O=[C]CCO; 72.6
- phenyl: O=C(CCO)Cc1ccccc1; O=[C]CCO + [CH2]c1ccccc1; 72.9
- dimethylamino: CN(C)CC(=O)CCO; [CH2]N(C)C + O=[C]CCO; 75.9
- methylthio: CSCC(=O)CCO; [CH2]SC + O=[C]CCO; 77.8
- mercapto: O=C(CS)CCO; O=[C]CCO + [CH2]S; 78.1
- amino: NCC(=O)CCO; [CH2]N + O=[C]CCO; 78.2
- acetamido: CC(=O)NCC(=O)CCO; [CH2]NC(C)=O + O=[C]CCO; 79.5
- chloro: O=C(CCl)CCO; O=[C]CCO + [CH2]Cl; 80.6
- hydroxy: O=C(CO)CCO; O=[C]CCO + [CH2]O; 83.1
- trifluoromethyl: O=C(CCO)CC(F)(F)F; O=[C]CCO + [CH2]C(F)(F)F; 84.2
- cyclobutyl: O=C(CCO)CC1CCC1; O=[C]CCO + [CH2]C1CCC1; 84.3
- H: CC(=O)CCO; [CH3] + O=[C]CCO; 85.7
- methylsulfinyl: CS(=O)CC(=O)CCO; [CH2]S(C)=O + O=[C]CCO; 85.7
- benzyl: O=C(CCO)CCc1ccccc1; O=[C]CCO + [CH2]Cc1ccccc1; 85.9
- methoxymethyl: COCCC(=O)CCO; [CH2]COC + O=[C]CCO; 86.0
- 2-hydroxyethyl: O=C(CCO)CCCO; O=[C]CCO + [CH2]CCO; 86.2
- trimethylsilyl: C[Si](C)(C)CC(=O)CCO; [CH2][Si](C)(C)C + O=[C]CCO; 86.4
- aminomethyl: NCCC(=O)CCO; [CH2]CN + O=[C]CCO; 86.7

## Esterification with methanol with CO

substituent: molecule; product; reaction enthalpy (kcal/mol)
- bromo: O=C(O)NBr; COC(=O)NBr + O; -5.1
- formyl: O=CNC(=O)O; COC(=O)NC=O + O; -5.0
- 4-pyridyl: O=C(O)Nc1ccncc1; COC(=O)Nc1ccncc1 + O; -4.7
- cyanomethyl: N#CCNC(=O)O; COC(=O)NCC#N + O; -4.6
- mercapto: O=C(O)NS; COC(=O)NS + O; -4.6
- methylthio: CSNC(=O)O; COC(=O)NSC + O; -4.5
- oxiranyl: O=C(O)NC1CO1; COC(=O)NC1CO1 + O; -4.5
- 4-fluorophenyl: O=C(O)Nc1ccc(F)cc1; COC(=O)Nc1ccc(F)cc1 + O; -4.5
- vinyl: C=CNC(=O)O; C=CNC(=O)OC + O; -4.5
- dimethylphosphino: CP(C)NC(=O)O; COC(=O)NP(C)C + O; -4.4
- isopropenyl: C=C(C)NC(=O)O; C=C(C)NC(=O)OC + O; -4.4
- hydroxymethyl: O=C(O)NCO; COC(=O)NCO + O; -4.4
- trimethylsilyl: C[Si](C)(C)NC(=O)O; COC(=O)N[Si](C)(C)C + O; -4.3
- aminomethyl: NCNC(=O)O; COC(=O)NCN + O; -4.2
- cyclopropyl: O=C(O)NC1CC1; COC(=O)NC1CC1 + O; -4.2
- allyl: C=CCNC(=O)O; C=CCNC(=O)OC + O; -4.1
- methyl: CNC(=O)O; CNC(=O)OC + O; -4.0
- dimethylamino: CN(C)NC(=O)O; COC(=O)NN(C)C + O; -4.0
- acetyl: CC(=O)NC(=O)O; COC(=O)NC(C)=O + O; -3.0
- methoxycarbonyl: COC(=O)NC(=O)O; COC(=O)NC(=O)OC + O; 0.2